Calculated geometry of CC(=O)OCOC(=O)c1cccc(S)c1, C10H10O4S (gas phase, Å, at the energy minimum)

25
CC(=O)OCOC(=O)c1cccc(S)c1
C 1.2093 2.1237 3.6170
C 1.8130 1.5388 2.3793
O 2.5484 0.5920 2.3275
O 1.4152 2.2381 1.2809
C 1.8977 1.7487 0.0493
O 1.1434 0.6282 -0.3609
C -0.0227 0.9077 -0.9978
O -0.3788 2.0228 -1.2722
C -0.7859 -0.3260 -1.3141
C -1.9604 -0.1936 -2.0512
C -2.6997 -1.3268 -2.3594
C -2.2759 -2.5799 -1.9339
C -1.1005 -2.7104 -1.1926
S -0.6281 -4.3301 -0.6829
C -0.3520 -1.5781 -0.8828
H 0.1246 2.0845 3.5433
H 1.5485 1.5663 4.4820
H 1.4955 3.1695 3.7036
H 2.9168 1.3956 0.1524
H 1.7870 2.5613 -0.6582
H -2.2725 0.7898 -2.3692
H -3.6116 -1.2393 -2.9322
H -2.8577 -3.4593 -2.1756
H 0.4874 -3.9663 -0.0436
H 0.5592 -1.6571 -0.3086

Rotational constants (GHz): 0.849, 0.275, 0.226